Bond strengths (calculated, isolated molecules, 298.15 K, ±1.8 kJ/mol)

C=CN(C)CCC

bond: radicals formed; bond dissociation enthalpy (kJ/mol)
- C-H: [CH]=CN(C)CCC + hydrogen atom ([H]); 472.8
- C-H: C=[C]N(C)CCC + hydrogen atom ([H]); 446.2
- C-H: [CH2]CCN(C)C=C + hydrogen atom ([H]); 424.3
- C-H: C=CN(C)C[CH]C + hydrogen atom ([H]); 413.5
- C-N: vinyl radical ([CH]=C) + CCC[N]C; 398.7
- C-H: C=CN(C)[CH]CC + hydrogen atom ([H]); 381.7
- C-H: [CH2]N(C=C)CCC + hydrogen atom ([H]); 379.1
- C-C: [CH2]CN(C)C=C + methyl radical ([CH3]); 375.7
- C-C: [CH2]N(C)C=C + ethyl radical ([CH2]C); 331.8
- C-N: C=C[N]C + [CH2]CC; 292.4
- C-N: C=C[N]CCC + methyl radical ([CH3]); 287.5

C=CN(C)CCC(C)=O

- C-H: [CH]=CN(C)CCC(C)=O + hydrogen atom ([H]); 470.3
- C-H: C=[C]N(C)CCC(C)=O + hydrogen atom ([H]); 445.4
- C-H: [CH2]C(=O)CCN(C)C=C + hydrogen atom ([H]); 403.5
- C-N: vinyl radical ([CH]=C) + C[N]CCC(C)=O; 398.5
- C-H: C=CN(C)C[CH]C(C)=O + hydrogen atom ([H]); 387.0
- C-H: [CH2]N(C=C)CCC(C)=O + hydrogen atom ([H]); 380.1
- C-H: C=CN(C)[CH]CC(C)=O + hydrogen atom ([H]); 378.7
- C-C: C=CN(C)CC[C]=O + methyl radical ([CH3]); 354.4
- C-C: [CH2]CN(C)C=C + acetyl radical (C[C]=O); 351.6
- C-C: [CH2]N(C)C=C + [CH2]C(C)=O; 312.4
- C-N: C=C[N]C + [CH2]CC(C)=O; 292.8
- C-N: C=C[N]CCC(C)=O + methyl radical ([CH3]); 288.9

C=CN(C)CCCl

- C-H: [CH]=CN(C)CCCl + hydrogen atom ([H]); 472.4
- C-H: C=[C]N(C)CCCl + hydrogen atom ([H]); 448.2
- C-H: C=CN(C)C[CH]Cl + hydrogen atom ([H]); 409.4
- C-N: vinyl radical ([CH]=C) + C[N]CCCl; 398.7
- C-H: [CH2]N(C=C)CCCl + hydrogen atom ([H]); 381.4
- C-H: C=CN(C)[CH]CCl + hydrogen atom ([H]); 365.1
- C-Cl: [CH2]CN(C)C=C + chlorine atom ([Cl]); 355.0
- C-C: [CH2]N(C)C=C + [CH2]Cl; 329.9
- C-N: C=C[N]C + [CH2]CCl; 290.4
- C-N: C=C[N]CCCl + methyl radical ([CH3]); 288.1

C=CN(C)CCF

- C-H: [CH]=CN(C)CCF + hydrogen atom ([H]); 471.7
- C-F: [CH2]CN(C)C=C + fluorine atom ([F]); 471.4
- C-H: C=[C]N(C)CCF + hydrogen atom ([H]); 446.3
- C-H: C=CN(C)C[CH]F + hydrogen atom ([H]); 417.0
- C-N: vinyl radical ([CH]=C) + C[N]CCF; 399.7
- C-H: [CH2]N(C=C)CCF + hydrogen atom ([H]); 383.1
- C-H: C=CN(C)[CH]CF + hydrogen atom ([H]); 370.3
- C-C: [CH2]N(C)C=C + [CH2]F; 342.4
- C-N: C=C[N]C + [CH2]CF; 293.7
- C-N: C=C[N]CCF + methyl radical ([CH3]); 290.2

C=CN(C)CCO

- C-H: [CH]=CN(C)CCO + hydrogen atom ([H]); 473.0
- C-H: C=[C]N(C)CCO + hydrogen atom ([H]); 447.0
- O-H: C=CN(C)CC[O] + hydrogen atom ([H]); 439.4
- C-O: [CH2]CN(C)C=C + hydroxyl radical ([OH]); 400.2
- C-N: vinyl radical ([CH]=C) + C[N]CCO; 396.8
- C-H: C=CN(C)C[CH]O + hydrogen atom ([H]); 391.6
- C-H: C=CN(C)[CH]CO + hydrogen atom ([H]); 385.1
- C-H: [CH2]N(C=C)CCO + hydrogen atom ([H]); 380.7
- C-C: [CH2]N(C)C=C + [CH2]O; 327.6
- C-N: C=C[N]C + [CH2]CO; 298.8
- C-N: C=C[N]CCO + methyl radical ([CH3]); 288.4

C=CN(C)CCOC

- C-H: [CH]=CN(C)CCOC + hydrogen atom ([H]); 472.8
- C-H: C=[C]N(C)CCOC + hydrogen atom ([H]); 445.6
- C-H: [CH2]OCCN(C)C=C + hydrogen atom ([H]); 403.7
- C-N: vinyl radical ([CH]=C) + C[N]CCOC; 403.7
- C-H: C=CN(C)C[CH]OC + hydrogen atom ([H]); 396.4
- C-H: [CH2]N(C=C)CCOC + hydrogen atom ([H]); 381.7
- C-H: C=CN(C)[CH]COC + hydrogen atom ([H]); 377.0
- C-O: [CH2]CN(C)C=C + methoxy radical (C[O]); 359.8
- C-O: C=CN(C)CC[O] + methyl radical ([CH3]); 345.0
- C-C: [CH2]N(C)C=C + [CH2]OC; 322.2
- C-N: C=C[N]C + [CH2]COC; 295.1
- C-N: C=C[N]CCOC + methyl radical ([CH3]); 288.9

C=CN(C)CN

- C-H: [CH]=CN(C)CN + hydrogen atom ([H]); 471.7
- C-H: C=[C]N(C)CN + hydrogen atom ([H]); 448.9
- N-H: C=CN(C)C[NH] + hydrogen atom ([H]); 426.4
- C-N: vinyl radical ([CH]=C) + C[N]CN; 403.1
- C-H: C=CN(C)[CH]N + hydrogen atom ([H]); 386.2
- C-H: [CH2]N(C=C)CN + hydrogen atom ([H]); 383.1
- C-N: [CH2]N(C)C=C + amino radical ([NH2]); 334.5
- C-N: C=C[N]CN + methyl radical ([CH3]); 294.9
- C-N: C=C[N]C + [CH2]N; 278.7

C=CN(C)CO

- C-H: [CH]=CN(C)CO + hydrogen atom ([H]); 467.5
- C-H: C=[C]N(C)CO + hydrogen atom ([H]); 448.9
- O-H: C=CN(C)C[O] + hydrogen atom ([H]); 440.6
- C-N: vinyl radical ([CH]=C) + C[N]CO; 403.2
- C-H: C=CN(C)[CH]O + hydrogen atom ([H]); 388.1
- C-H: [CH2]N(C=C)CO + hydrogen atom ([H]); 386.0
- C-O: [CH2]N(C)C=C + hydroxyl radical ([OH]); 371.1
- C-N: C=C[N]C + [CH2]O; 297.5
- C-N: C=C[N]CO + methyl radical ([CH3]); 296.9